Conformers, computed (gas phase, atoms numbered as in the SMILES, hydrogens last, ±0.4 kJ/mol):

CCC[C@@](C)(CCl)n1cncc1NN:

| conformer | shape | energy above the lowest (kJ/mol) |
| --- | --- | --- |
| 1 | C1-C2-C3-C4 176°; C2-C3-C4-C5 65°; C3-C4-C6-Cl7 174°; C3-C4-N8-C9 108°; C11-C12-N13-N14 72° | 0.00 |
| 2 | C1-C2-C3-C4 180°; C2-C3-C4-C5 -58°; C3-C4-C6-Cl7 173°; C3-C4-N8-C9 106°; C11-C12-N13-N14 72° | 6.03 |
| 3 | C1-C2-C3-C4 177°; C2-C3-C4-C5 66°; C3-C4-C6-Cl7 -61°; C3-C4-N8-C9 141°; C11-C12-N13-N14 105° | 7.28 |
| 4 | C1-C2-C3-C4 178°; C2-C3-C4-C5 -65°; C3-C4-C6-Cl7 57°; C3-C4-N8-C9 -5°; C11-C12-N13-N14 71° | 9.10 |
| 5 | C1-C2-C3-C4 -100°; C2-C3-C4-C5 60°; C3-C4-C6-Cl7 174°; C3-C4-N8-C9 111°; C11-C12-N13-N14 71° | 9.63 |

CCC[C@@](C)(CNC(=O)C1CCCCC1)c1cnnn1B(O)O:

| conformer | shape | energy above the lowest (kJ/mol) |
| --- | --- | --- |
| 1 | C1-C2-C3-C4 75°; C2-C3-C4-C5 60°; C3-C4-C6-N7 -61°; C4-C6-N7-C8 -101°; C6-N7-C8-O9 3°; C8 on C10 equatorial; hydrogen bond O23-H···N19 2.09 Å | 0.00 |
| 2 | C1-C2-C3-C4 -180°; C2-C3-C4-C5 72°; C3-C4-C6-N7 75°; C4-C6-N7-C8 101°; C6-N7-C8-O9 4°; C8 on C10 axial; hydrogen bond O23-H···N19 2.05 Å | 4.86 |
| 3 | C1-C2-C3-C4 170°; C2-C3-C4-C5 49°; C3-C4-C6-N7 67°; C4-C6-N7-C8 99°; C6-N7-C8-O9 7°; hydrogen bond O23-H···N19 2.13 Å | 8.70 |

CCC[C@@](C)(COC(F)(F)F)c1nc(S)sc1CO[C@@]1(C#N)CO1:

| conformer | shape | energy above the lowest (kJ/mol) |
| --- | --- | --- |
| 1 | C1-C2-C3-C4 173°; C2-C3-C4-C5 56°; C3-C4-C6-O7 55°; C4-C6-O7-C8 129°; C6-O7-C8-F9 179° | 0.00 |
| 2 | C1-C2-C3-C4 176°; C2-C3-C4-C5 62°; C3-C4-C6-O7 -179°; C4-C6-O7-C8 -168°; C6-O7-C8-F9 -58° | 2.10 |
| 3 | C1-C2-C3-C4 -176°; C2-C3-C4-C5 177°; C3-C4-C6-O7 -178°; C4-C6-O7-C8 172°; C6-O7-C8-F9 -61° | 8.73 |
| 4 | C1-C2-C3-C4 68°; C2-C3-C4-C5 55°; C3-C4-C6-O7 177°; C4-C6-O7-C8 164°; C6-O7-C8-F9 56° | 9.39 |
| 5 | C1-C2-C3-C4 174°; C2-C3-C4-C5 -57°; C3-C4-C6-O7 -73°; C4-C6-O7-C8 176°; C6-O7-C8-F9 -61° | 13.18 |

CCC[C@@](C)(c1nc(O)ns1)[C@@H]([C@@H](C)Br)S(=O)(=O)Nc1cn[nH]c1:

| conformer | shape | energy above the lowest (kJ/mol) |
| --- | --- | --- |
| 1 | C1-C2-C3-C4 -170°; C2-C3-C4-C5 -43°; C3-C4-C6-N7 -174°; N7-C8-O9-H35 -179°; C3-C4-C12-C13 -53° | 0.00 |
| 2 | C1-C2-C3-C4 -172°; C2-C3-C4-C5 -52°; C3-C4-C6-N7 38°; N7-C8-O9-H35 -180°; C3-C4-C12-C13 -50° | 4.67 |
| 3 | C1-C2-C3-C4 171°; C2-C3-C4-C5 164°; C3-C4-C6-N7 -148°; N7-C8-O9-H35 -178°; C3-C4-C12-C13 66°; hydrogen bond N19-H···N7 2.05 Å | 5.00 |
| 4 | C1-C2-C3-C4 -180°; C2-C3-C4-C5 179°; C3-C4-C6-N7 78°; N7-C8-O9-H35 178°; C3-C4-C12-C13 68°; hydrogen bond N19-H···N7 2.11 Å | 7.59 |
| 5 | C1-C2-C3-C4 -63°; C2-C3-C4-C5 -44°; C3-C4-C6-N7 38°; N7-C8-O9-H35 179°; C3-C4-C12-C13 -50° | 10.55 |

CCC[C@@](C)(c1nc(O)ns1)[C@@H]([C@H](C)Br)S(=O)(=O)Nc1cn[nH]c1:

| conformer | shape | energy above the lowest (kJ/mol) |
| --- | --- | --- |
| 1 | C1-C2-C3-C4 -178°; C2-C3-C4-C5 -58°; C3-C4-C6-N7 69°; N7-C8-O9-H35 179°; C3-C4-C12-C13 51° | 0.00 |
| 2 | C1-C2-C3-C4 -173°; C2-C3-C4-C5 -54°; C3-C4-C6-N7 32°; N7-C8-O9-H35 180°; C3-C4-C12-C13 -74° | 11.51 |
| 3 | C1-C2-C3-C4 -172°; C2-C3-C4-C5 -57°; C3-C4-C6-N7 47°; N7-C8-O9-H35 -179°; C3-C4-C12-C13 -174°; hydrogen bond N19-H···N7 2.15 Å | 12.44 |
| 4 | C1-C2-C3-C4 -177°; C2-C3-C4-C5 -38°; C3-C4-C6-N7 165°; N7-C8-O9-H35 180°; C3-C4-C12-C13 -57° | 12.70 |
| 5 | C1-C2-C3-C4 -173°; C2-C3-C4-C5 -54°; C3-C4-C6-N7 63°; N7-C8-O9-H35 -180°; C3-C4-C12-C13 172° | 25.65 |

CCC[C@@](C)(c1nc(O)ns1)[C@H]([C@@H](C)Br)S(=O)(=O)Nc1cn[nH]c1:

| conformer | shape | energy above the lowest (kJ/mol) |
| --- | --- | --- |
| 1 | C1-C2-C3-C4 -178°; C2-C3-C4-C5 67°; C3-C4-C6-N7 170°; N7-C8-O9-H35 176°; C3-C4-C12-C13 70° | 0.00 |
| 2 | C1-C2-C3-C4 -167°; C2-C3-C4-C5 -47°; C3-C4-C6-N7 -161°; N7-C8-O9-H35 -179°; C3-C4-C12-C13 -66°; hydrogen bond N19-H···N7 2.14 Å | 2.47 |
| 3 | C1-C2-C3-C4 -170°; C2-C3-C4-C5 -56°; C3-C4-C6-N7 33°; N7-C8-O9-H35 178°; C3-C4-C12-C13 58°; hydrogen bond N19-H···N7 2.09 Å | 10.33 |
| 4 | C1-C2-C3-C4 -58°; C2-C3-C4-C5 79°; C3-C4-C6-N7 32°; N7-C8-O9-H35 179°; C3-C4-C12-C13 -71° | 10.45 |
| 5 | C1-C2-C3-C4 99°; C2-C3-C4-C5 -51°; C3-C4-C6-N7 -163°; N7-C8-O9-H35 0°; C3-C4-C12-C13 64° | 10.81 |